Conformers of C#CC[C@H](N)C(=O)NCNC(C)=O (calculated, gas phase, atoms numbered as in the SMILES, hydrogens last, ±0.1 kcal/mol)

conformer,shape,relative energy (kcal/mol)
1,C2-C3-C4-N5 -59°; C3-C4-N5-H18 68°; C3-C4-C6-O7 -30°; C4-C6-N8-C9 -177°; C6-N8-C9-N10 67°,0.00
2,C2-C3-C4-N5 -62°; C3-C4-N5-H18 163°; C3-C4-C6-O7 -71°; C4-C6-N8-C9 -172°; C6-N8-C9-N10 66°,0.02
3,C2-C3-C4-N5 54°; C3-C4-N5-H18 77°; C3-C4-C6-O7 -43°; C4-C6-N8-C9 174°; C6-N8-C9-N10 -67°,0.03
4,C2-C3-C4-N5 -59°; C3-C4-N5-H18 68°; C3-C4-C6-O7 -30°; C4-C6-N8-C9 -177°; C6-N8-C9-N10 68°,0.05
5,C2-C3-C4-N5 -59°; C3-C4-N5-H18 68°; C3-C4-C6-O7 -39°; C4-C6-N8-C9 173°; C6-N8-C9-N10 -66°,0.05